**Enthalpies of isomers of C11H13NO3, computed (isolated molecules, 298.15 K, ±1 kJ/mol)**

isomer,ΔH relative to the lowest isomer listed (kJ/mol)
CC(=O)O/C(CCc1ccccc1)=N/O,4
CC(=O)O/C(CCc1ccccc1)=N\O,0